**Bond lengths and angles, calculated (isolated molecules, atoms numbered as in the SMILES, hydrogens last)**

CC(C)(C)/C=C\[C@H](O)[Si](C)(C)C

| bond | length (Å) |
| --- | --- |
| C1-C2 | 1.531 |
| C2-C3 | 1.530 |
| C2-C4 | 1.532 |
| C2-C5 | 1.519 |
| C5=C6 | 1.341 |
| C6-C7 | 1.494 |
| C7-O8 | 1.443 |
| C7-Si9 | 1.904 |
| Si9-C10 | 1.864 |
| Si9-C11 | 1.865 |
| Si9-C12 | 1.868 |

| angle | value (degrees) |
| --- | --- |
| C1-C2-C3 | 108.1 |
| C1-C2-C4 | 110.0 |
| C1-C2-C5 | 111.9 |
| C3-C2-C4 | 108.2 |
| C3-C2-C5 | 107.9 |
| C4-C2-C5 | 110.6 |
| C2-C5-C6 | 129.7 |
| C5-C6-C7 | 129.3 |
| C6-C7-O8 | 110.3 |
| C6-C7-Si9 | 112.2 |
| O8-C7-Si9 | 104.8 |
| C7-Si9-C10 | 107.7 |
| C7-Si9-C11 | 108.0 |
| C7-Si9-C12 | 109.5 |

CC(C)(C)/C=C\[C@H](O)c1ccc(C(F)(F)F)cc1

| bond | length (Å) |
| --- | --- |
| C1-C2 | 1.530 |
| C2-C3 | 1.532 |
| C2-C4 | 1.533 |
| C2-C5 | 1.520 |
| C5=C6 | 1.338 |
| C6-C7 | 1.502 |
| C7-O8 | 1.424 |
| C7-C9 | 1.511 |
| C9:C10 | 1.390 |
| C10:C11 | 1.392 |
| C11:C12 | 1.387 |
| C12-C13 | 1.498 |
| C13-F14 | 1.336 |
| C13-F15 | 1.340 |
| C13-F16 | 1.342 |
| C12:C17 | 1.393 |
| C17:C18 | 1.385 |
| C18:C9 | 1.397 |

| angle | value (degrees) |
| --- | --- |
| C1-C2-C3 | 108.1 |
| C1-C2-C4 | 108.0 |
| C1-C2-C5 | 107.8 |
| C3-C2-C4 | 110.2 |
| C3-C2-C5 | 111.3 |
| C4-C2-C5 | 111.3 |
| C2-C5-C6 | 129.7 |
| C5-C6-C7 | 127.9 |
| C6-C7-O8 | 110.1 |
| C6-C7-C9 | 111.2 |
| O8-C7-C9 | 108.2 |
| C7-C9-C10 | 121.6 |
| C7-C9-C18 | 119.0 |
| C10-C9-C18 | 119.4 |

CC(C)(C)/C=C/[C@H](O)c1ccc([N+](=O)[O-])cc1

| bond | length (Å) |
| --- | --- |
| C1-C2 | 1.532 |
| C2-C3 | 1.532 |
| C2-C4 | 1.523 |
| C2-C5 | 1.505 |
| C5=C6 | 1.334 |
| C6-C7 | 1.500 |
| C7-O8 | 1.422 |
| C7-C9 | 1.511 |
| C9:C10 | 1.392 |
| C10:C11 | 1.391 |
| C11:C12 | 1.384 |
| C12-N13 | 1.467 |
| N13=O14 | 1.223 |
| N13-O15 | 1.222 |
| C12:C16 | 1.388 |
| C16:C17 | 1.385 |
| C17:C9 | 1.397 |

| angle | value (degrees) |
| --- | --- |
| C1-C2-C3 | 109.0 |
| C1-C2-C4 | 109.6 |
| C1-C2-C5 | 108.2 |
| C3-C2-C4 | 109.5 |
| C3-C2-C5 | 108.1 |
| C4-C2-C5 | 112.4 |
| C2-C5-C6 | 127.4 |
| C5-C6-C7 | 122.7 |
| C6-C7-O8 | 110.9 |
| C6-C7-C9 | 111.5 |
| O8-C7-C9 | 108.0 |
| C7-C9-C10 | 121.7 |
| C7-C9-C17 | 118.8 |
| C10-C9-C17 | 119.6 |

CC(C)(C)/C=C\[C@H](O)c1ccc([N+](=O)[O-])cc1

| bond | length (Å) |
| --- | --- |
| C1-C2 | 1.530 |
| C2-C3 | 1.533 |
| C2-C4 | 1.532 |
| C2-C5 | 1.520 |
| C5=C6 | 1.338 |
| C6-C7 | 1.503 |
| C7-O8 | 1.423 |
| C7-C9 | 1.510 |
| C9:C10 | 1.397 |
| C10:C11 | 1.385 |
| C11:C12 | 1.388 |
| C12-N13 | 1.467 |
| N13=O14 | 1.222 |
| N13-O15 | 1.223 |
| C12:C16 | 1.384 |
| C16:C17 | 1.390 |
| C17:C9 | 1.392 |

| angle | value (degrees) |
| --- | --- |
| C1-C2-C3 | 108.0 |
| C1-C2-C4 | 108.2 |
| C1-C2-C5 | 107.7 |
| C3-C2-C4 | 110.2 |
| C3-C2-C5 | 111.4 |
| C4-C2-C5 | 111.2 |
| C2-C5-C6 | 129.8 |
| C5-C6-C7 | 127.6 |
| C6-C7-O8 | 110.4 |
| C6-C7-C9 | 110.8 |
| O8-C7-C9 | 108.3 |
| C7-C9-C10 | 118.8 |
| C7-C9-C17 | 121.6 |
| C10-C9-C17 | 119.6 |